# Calculated interaction energies of CC(=O)NO and acetaldehyde, CC=O, H···O (isolated molecules, molecules kept rigid in the shapes that they have in contact, zero with the same shapes far apart, from a machine-learned potential, ±0.4 kJ/mol)

distance (Å): energy (kJ/mol)
1.51: -12.7
1.71: -31.9
1.91: -36.1
2.11: -33.9
2.31: -29.6
2.61: -22.9
2.91: -17.3
3.41: -11.0
3.91: -7.3
4.91: -3.7
5.91: -2.1
7.91: -0.9